# Enthalpies of isomers (computed, isolated molecules, 298.15 K, ±1.2 kJ/mol)

## C12H13NO4

isomer                                enthalpy above the lowest of these (kJ/mol)
COCCC(=O)/C=C/c1ccc([N+](=O)[O-])cc1  0
COCCC(=O)/C=C\c1ccc([N+](=O)[O-])cc1  16

## C9H11NOS

isomer                   enthalpy above the lowest of these (kJ/mol)
CC(=O)CSCc1ccncc1        0
CC[C@@](O)(C#N)Cc1cccs1  20

## C14H13F3O

isomer                                  enthalpy above the lowest of these (kJ/mol)
C=CC[C@@H](C=O)/C=C/c1ccc(C(F)(F)F)cc1  0
C=CC[C@@H](C=O)/C=C\c1ccc(C(F)(F)F)cc1  6

## C12H23NO2S2

isomer                                     enthalpy above the lowest of these (kJ/mol)
C[C@@H]1CCCCC[C@H]2CSCC[C@@]21S(N)(=O)=O   0
C[C@@H]1CCCCC[C@H]2CSCC[C@]21S(N)(=O)=O    4
C[C@@H]1CCCCC[C@@H]2CSCC[C@]21S(N)(=O)=O   10
C[C@@H]1CCCCC[C@@H]2CSCC[C@@]21S(N)(=O)=O  15